## Acidities (computed, gas phase, 298.15 K, machine-learned potential, ±2 kJ/mol)

### C=C(C)C1NC1CC#N

ion formed: atom | deprotonation enthalpy (kJ/mol)
C=C(C)C1NC1[CH-]C#N: C | 1517
C=C(C)C1[N-]C1CC#N: N | 1547

### C=C(C)C1NC1SC

C=C(C)C1[N-]C1SC: N | 1541

### C=C(C)C1NC1c1ccc(F)cc1

C=C(C)C1[N-]C1c1ccc(F)cc1: N | 1554

### C=CC1NC1C#N

C=CC1[N-]C1C#N: N | 1517
C=CC1N[C-]1C#N: C | 1548

### C=CC1NC1C1CCC1

C=CC1[N-]C1C1CCC1: N | 1588

### C=CC1NC1CO

C=CC1NC1C[O-]: O | 1522
C=CC1[N-]C1CO: N | 1545

### C=CC1NC1[Si](C)(C)C

C=CC1[N-]C1[Si](C)(C)C: N | 1579